# Calculated bond lengths and angles of CCC(C)(C)c1ccc([N+](=O)[O-])cc1 (gas phase, atoms numbered as in the SMILES, hydrogens last)

bond     length (Å)
C1-C2    1.522
C2-C3    1.541
C3-C4    1.527
C3-C5    1.534
C3-C6    1.524
C6:C7    1.401
C7:C8    1.385
C8:C9    1.387
C9-N10   1.466
N10=O11  1.222
N10-O12  1.223
C9:C13   1.382
C13:C14  1.391
C14:C6   1.395
C1-H15   1.089
C1-H16   1.090
C1-H17   1.089
C2-H18   1.093
C2-H19   1.092
C4-H20   1.089
C4-H21   1.090
C4-H22   1.090
C5-H23   1.089
C5-H24   1.090
C5-H25   1.091
C7-H26   1.081
C8-H27   1.078
C13-H28  1.078
C14-H29  1.079

angle      value (degrees)
C1-C2-C3   115.0
C2-C3-C4   109.6
C2-C3-C5   108.5
C2-C3-C6   109.8
C4-C3-C5   107.9
C4-C3-C6   112.3
C5-C3-C6   108.7
C3-C6-C7   119.4
C3-C6-C14  122.7
C7-C6-C14  117.9
C6-C7-C8   121.7
C7-C8-C9   118.5
C8-C9-N10  119.0
C8-C9-C13  121.8